Deprotonation enthalpies, calculated (gas phase, 298.15 K, ±0.4 kcal/mol)

CC(O)C(N)O:

| ion formed | atom | deprotonation enthalpy (kcal/mol) |
| --- | --- | --- |
| CC(O)C(N)[O-] | O | 359.1 |
| CC([O-])C(N)O | O | 362.0 |
| CC(O)C([NH-])O | N | 373.4 |

CC(O)C(O)B(O)O:

| ion formed | atom | deprotonation enthalpy (kcal/mol) |
| --- | --- | --- |
| CC([O-])C(O)B(O)O | O | 356.8 |
| CC(O)C(O)B([O-])O | O | 357.1 |